## Conformers of C=C/C=N/S, calculated (isolated molecules, atoms numbered as in the SMILES, hydrogens last, ±0.4 kJ/mol)

conformer  shape                                  relative energy (kJ/mol)
1          C1-C2-C3-N4 -180°; C3-N4-S5-H10 -180°  0.00
2          C1-C2-C3-N4 0°; C3-N4-S5-H10 -179°     12.22